Enthalpies of isomers, computed (isolated molecules, 298.15 K):

C9H20ClN3OSi (±1 kJ/mol)

isomer,ΔH relative to the lowest isomer listed (kJ/mol)
CC(=O)[C@H]1C[C@@](N)(Cl)N[C@H]([Si](C)(C)C)N1,14
CC(=O)[C@H]1C[C@@](N)(Cl)N[C@@H]([Si](C)(C)C)N1,10
CC(=O)[C@H]1C[C@](N)(Cl)N[C@@H]([Si](C)(C)C)N1,0

C11H12FNO2 (±3 kJ/mol)

isomer,ΔH relative to the lowest isomer listed (kJ/mol)
COc1ccc(CC(=O)/N=C/CF)cc1,116
O=C(Cc1ccc(F)cc1)/N=C/CCO,60
CC(=O)N/C=C\[C@H](O)c1ccc(F)cc1,26
CN(/C=C/C(=O)O)Cc1ccc(F)cc1,21
Nc1ccc(/C(O)=C/C(=O)CCF)cc1,0

C17H24N2O3 (±1.3 kJ/mol)

isomer,ΔH relative to the lowest isomer listed (kJ/mol)
O/N=C/c1nc(/C=C\[C@]23CCCCC[C@H]2CCOCC3)co1,25
O/N=C/c1nc(/C=C\[C@]23CCCCC[C@@H]2CCOCC3)co1,22
O/N=C/c1nc(/C=C/[C@]23CCCCC[C@@H]2CCOCC3)co1,2
O/N=C\c1nc(/C=C/[C@]23CCCCC[C@@H]2CCOCC3)co1,0

C6H10O3S (±0.8 kJ/mol)

isomer,ΔH relative to the lowest isomer listed (kJ/mol)
C=C[C@H](OC(C)=O)[S@](C)=O,2
C=C[C@H](OC(C)=O)[S@@](C)=O,0

C16H18N2 (±1.2 kJ/mol)

isomer,ΔH relative to the lowest isomer listed (kJ/mol)
C(C#C[C@H]1CC[C@H]2CCCC[C@H]21)#Cc1ncc[nH]1,4
C(C#C[C@H]1CC[C@@H]2CCCC[C@@H]21)#Cc1ncc[nH]1,4
C(C#C[C@H]1CC[C@@H]2CCCC[C@H]21)#Cc1ncc[nH]1,3
C(C#C[C@H]1CC[C@H]2CCCC[C@@H]21)#Cc1ncc[nH]1,0

C5H14N2Si (±0.8 kJ/mol)

isomer,ΔH relative to the lowest isomer listed (kJ/mol)
C/N=C(/[SiH3])CN(C)C,7
C/N=C(\[SiH3])CN(C)C,0